## Enthalpies of isomers (computed, isolated molecules, 298.15 K)

### C10H16O (±0.009 eV)

{"isomer": "C=C/C=C/CO[C@H](C=C)CC", "enthalpy_above_the_lowest_of_these_ev": 0.000}
{"isomer": "C=C/C=C\\CO[C@H](C=C)CC", "enthalpy_above_the_lowest_of_these_ev": 0.042}

### C11H17F3N4OS (±0.04 eV)

{"isomer": "CN(C1CCNCC1)[C@H](COC(F)(F)F)c1cnsn1", "enthalpy_above_the_lowest_of_these_ev": 0.000}
{"isomer": "CC(C)[C@H]1NS[C@@H](Oc2[nH]ccc2C(F)(F)F)[C@@H]1NN", "enthalpy_above_the_lowest_of_these_ev": 0.971}

### C12H16O2 (±0.01 eV)

{"isomer": "COCCO/C=C\\Cc1ccccc1", "enthalpy_above_the_lowest_of_these_ev": 0.000}
{"isomer": "COCCO/C=C/Cc1ccccc1", "enthalpy_above_the_lowest_of_these_ev": 0.014}

### C10H12O3S (±0.01 eV)

{"isomer": "C=CO[C@H](/C=C/[S@@](C)=O)c1ccco1", "enthalpy_above_the_lowest_of_these_ev": 0.000}
{"isomer": "C=CO[C@H](/C=C/[S@](C)=O)c1ccco1", "enthalpy_above_the_lowest_of_these_ev": 0.004}
{"isomer": "C=CO[C@H](/C=C\\[S@](C)=O)c1ccco1", "enthalpy_above_the_lowest_of_these_ev": 0.063}
{"isomer": "C=CO[C@H](/C=C\\[S@@](C)=O)c1ccco1", "enthalpy_above_the_lowest_of_these_ev": 0.084}